**Calculated geometry and vibrations of C=C[C@@](O)(B(O)OCC)n1ncc(NC(=O)COCOC)n1, C11H19BN4O6 (isolated molecules, Å, at the energy minimum)**

41
C=C[C@@](O)(B(O)OCC)n1ncc(NC(=O)COCOC)n1 C11H19BN4O6
N 0.537 -0.227 1.679
C -0.810 0.180 -0.045
C -2.995 0.069 2.369
H -2.711 1.738 1.008
H 3.608 2.027 -0.964
H -6.860 -0.362 -0.727
H 3.285 -0.160 -3.533
C 2.638 0.218 0.520
C -3.484 1.017 1.294
H 5.125 -2.401 -2.563
H 5.552 -0.685 -2.652
N -1.726 -0.435 2.257
H -7.651 0.732 0.431
H 4.755 -1.520 2.667
H 4.716 0.296 2.320
H -1.664 0.285 -0.686
H -4.786 0.271 -1.586
O -3.702 -0.243 3.306
C 3.476 -1.103 -3.022
O 2.958 1.505 1.010
O 3.641 1.293 -1.583
C -0.741 -0.149 1.318
B 3.121 0.177 -1.019
C 4.940 -1.470 -3.095
O 3.053 -1.003 -1.659
C 4.304 -0.688 2.147
H -6.286 -0.279 0.954
H 5.244 -1.597 -4.133
H 2.857 -1.875 -3.473
N 1.192 0.034 0.551
O -3.862 0.230 0.175
C 3.286 -0.881 1.314
H -4.119 1.861 -1.064
N 0.436 0.311 -0.495
H -4.342 1.543 1.705
H 2.899 -1.874 1.123
H -1.437 -0.997 3.042
C -6.704 0.298 0.130
C -4.641 0.956 -0.747
H 2.752 1.526 1.951
O -5.854 1.380 -0.224

Frequencies (harmonic, cm-1): 11, 14, 21, 36, 42, 49, 58, 71, 76, 87, 95, 119, 145, 151, 171, 191, 206, 224, 237, 270, 290, 294, 302, 315, 363, 372, 382, 420, 426, 450, 471, 502, 535, 578, 584, 630, 634, 649, 677, 686, 698, 709, 714, 816, 832, 865, 873, 922, 934, 949, 954, 987, 996, 1013, 1019, 1036, 1044, 1047, 1071, 1097, 1106, 1133, 1148, 1188, 1194, 1196, 1205, 1210, 1245, 1250, 1287, 1314, 1321, 1328, 1334, 1338, 1360, 1372, 1393, 1412, 1423, 1433, 1438, 1445, 1451, 1481, 1491, 1498, 1500, 1502, 1508, 1514, 1518, 1525, 1543, 1601, 1690, 1763, 3010, 3019, 3025, 3045, 3067, 3085, 3097, 3112, 3122, 3126, 3139, 3158, 3159, 3192, 3252, 3301, 3602, 3789, 3825
Zero-point energy: 206.1 kcal/mol
Entropy at 298.15 K (vibrations below 60 cm^-1 counted as 60): 692.0 J/(mol K)
Rotational constants (GHz): 0.531, 0.115, 0.102